Isomers, calculated (isolated molecules, 298.15 K)

**C7H6O2 (±0.4 kcal/mol)**

| isomer | relative enthalpy (kcal/mol) |
| --- | --- |
| OC1=C[C@H]1c1ccco1 | 0.0 |
| CC#CC1=C[C@H]1C(=O)O | 0.3 |

**C13H12FNO (±0.3 kcal/mol)**

| isomer | relative enthalpy (kcal/mol) |
| --- | --- |
| C=C(CC#N)CO/C=C\c1ccc(F)cc1 | 0.0 |
| C=C(CC#N)CO/C=C/c1ccc(F)cc1 | 0.9 |

**C6H9NO5 (±0.2 kcal/mol)**

| isomer | relative enthalpy (kcal/mol) |
| --- | --- |
| CC(=O)O[C@H]1C[C@@H]([N+](=O)[O-])CO1 | 0.0 |
| CC(=O)O[C@H]1C[C@H]([N+](=O)[O-])CO1 | 0.9 |

**C4H8O2S (±0.17 kcal/mol)**

| isomer | relative enthalpy (kcal/mol) |
| --- | --- |
| CS/C=C\COO | 0.0 |
| CS/C=C/COO | 0.9 |

**C15H23N5 (±0.3 kcal/mol)**

| isomer | relative enthalpy (kcal/mol) |
| --- | --- |
| C[C@H]([C@H]1CC[C@H](C(C)(C)C)C1)n1nnc2cnncc21 | 0.0 |
| C[C@H]([C@@H]1CC[C@H](C(C)(C)C)C1)n1nnc2cnncc21 | 0.0 |
| C[C@H]([C@@H]1CC[C@@H](C(C)(C)C)C1)n1nnc2cnncc21 | 0.0 |
| C[C@H]([C@H]1CC[C@@H](C(C)(C)C)C1)n1nnc2cnncc21 | 0.1 |

**C7H14O2S (±0.2 kcal/mol)**

| isomer | relative enthalpy (kcal/mol) |
| --- | --- |
| CO[C@H]1CCC[C@H](SC)O1 | 0.0 |
| CO[C@H]1CCC[C@@H](SC)O1 | 0.6 |